## Computed electron affinities of radicals (gas phase, 298.15 K, ±0.03 eV)

radical: anion; electron affinity (eV)
CSc1cccc(S(=O)(=O)[N]CCl)c1: CSc1cccc(S(=O)(=O)[N-]CCl)c1; 3.864